**Deprotonation enthalpy by substituent, computed (gas phase, 298.15 K, from a machine-learned potential, ±0.5 kcal/mol)**

substituent: molecule; product; deprotonation enthalpy (kcal/mol)
formyl: CC(C)COC(=O)CC=O; CC(C)COC(=O)[CH-]C=O; 337.9
cyano: CC(C)COC(=O)CC#N; CC(C)COC(=O)[CH-]C#N; 339.8
acetyl: CC(=O)CC(=O)OCC(C)C; CC(=O)[CH-]C(=O)OCC(C)C; 341.3
dimethoxyphosphoryl: COP(=O)(CC(=O)OCC(C)C)OC; COP(=O)([CH-]C(=O)OCC(C)C)OC; 345.8
methoxycarbonyl: COC(=O)CC(=O)OCC(C)C; COC(=O)[CH-]C(=O)OCC(C)C; 346.8
trifluoromethyl: CC(C)COC(=O)CC(F)(F)F; CC(C)COC(=O)[CH-]C(F)(F)F; 350.5
2-thienyl: CC(C)COC(=O)Cc1cccs1; CC(C)COC(=O)[CH-]c1cccs1; 351.0
vinyl: C=CCC(=O)OCC(C)C; C=C[CH-]C(=O)OCC(C)C; 354.3
azido: CC(C)COC(=O)CN=[N+]=[N-]; CC(C)COC(=O)[CH-]N=[N+]=[N-]; 356.6
methylthio: CSCC(=O)OCC(C)C; CS[CH-]C(=O)OCC(C)C; 359.3
bromo: CC(C)COC(=O)CBr; CC(C)COC(=O)[CH-]Br; 359.8
chloro: CC(C)COC(=O)CCl; CC(C)COC(=O)[CH-]Cl; 360.1
hydroxymethyl: CC(C)COC(=O)CCO; CC(C)COC(=O)[CH-]CO; 363.6
acetoxy: CC(=O)OCC(=O)OCC(C)C; CC(=O)O[CH-]C(=O)OCC(C)C; 363.9
benzyl: CC(C)COC(=O)CCc1ccccc1; CC(C)COC(=O)[CH-]Cc1ccccc1; 366.2
aminomethyl: CC(C)COC(=O)CCN; CC(C)COC(=O)[CH-]CN; 367.8
fluoro: CC(C)COC(=O)CF; CC(C)COC(=O)[CH-]F; 368.2
methoxy: COCC(=O)OCC(C)C; CO[CH-]C(=O)OCC(C)C; 369.2
ethyl: CCCC(=O)OCC(C)C; CC[CH-]C(=O)OCC(C)C; 370.1
methyl: CCC(=O)OCC(C)C; C[CH-]C(=O)OCC(C)C; 371.8